Tautomeric equilibria (calculated, gas phase, 298.15 K, ±0.5 kcal/mol)

tautomer A: tautomer B | ΔH (A to B) (kcal/mol) | ΔG (A to B) (kcal/mol)
CC(=O)Cc1c[nH]c2ccccc12: CC(O)=Cc1c[nH]c2ccccc12 | 6.8 | 7.6
CC(=O)Cc1c[nH]c2ccccc12: C=C(O)Cc1c[nH]c2ccccc12 | 11.7 | 12.5
CC(=O)Nc1c[nH]c2ccccc12: CC(O)=Nc1c[nH]c2ccccc12 | 11.5 | 12.2
CC(=O)Nc1c[nH]c2ccccc12: C=C(O)Nc1c[nH]c2ccccc12 | 25.6 | 26.1
CC(=O)c1c[nH]c2ccccc12: CC(=O)C1C=Nc2ccccc21 | 14.9 | 14.9
CC(=O)c1c[nH]c2ccccc12: C=C(O)C1C=Nc2ccccc21 | 26.5 | 27.0
CC(=O)c1c[nH]c2ccccc12: C=C(O)c1c[nH]c2ccccc12 | 13.9 | 14.5
CC(=O)c1c[nH]c2ccccc12: CC(O)=C1C=Nc2ccccc21 | 15.7 | 15.8
NC(=O)c1c[nH]c2ccccc12: NC(=O)C1C=Nc2ccccc21 | 12.4 | 12.0
NC(=O)c1c[nH]c2ccccc12: N=C(O)C1C=Nc2ccccc21 | 24.4 | 24.4
NC(=O)c1c[nH]c2ccccc12: N=C(O)c1c[nH]c2ccccc12 | 11.1 | 11.3
NC(=O)c1c[nH]c2ccccc12: NC(O)=C1C=Nc2ccccc21 | 22.3 | 22.1
O=C(O)Cc1c[nH]c2ccccc12: OC(O)=Cc1c[nH]c2ccccc12 | 20.7 | 20.7
O=C(O)c1c[nH]c2ccccc12: O=C(O)C1C=Nc2ccccc21 | 16.9 | 16.7
O=C(O)c1c[nH]c2ccccc12: OC(O)=C1C=Nc2ccccc21 | 29.0 | 28.5